Computed bonds broken and formed (isolated molecules, 298.15 K, bond dissociation enthalpies in kJ/mol, from a machine-learned potential, ±2 kJ/mol)

CC(=O)CC=NC(=O)Cc1ccncc1 + C (methane) -> CCC(C)=O (2-butanone) + C=NC(=O)Cc1ccncc1
Broken: C-C in CC(=O)CC=NC(=O)Cc1ccncc1 368.5, C-H in C (methane) 438.0
Formed: C-C in CCC(C)=O (2-butanone) 353.8, C-H in C=NC(=O)Cc1ccncc1 412.4
ΔH = 806.5 - 766.2 = 40.3 kJ/mol

CC(C)CC(C(=O)NCBr)[N+](=O)[O-] + [H][H] (hydrogen) -> O=CNCBr + CC(C)CC[N+](=O)[O-]
Broken: C-C in CC(C)CC(C(=O)NCBr)[N+](=O)[O-] 347.3, H-H in [H][H] (hydrogen) 435.4
Formed: C-H in O=CNCBr 394.5, C-H in CC(C)CC[N+](=O)[O-] 403.6
ΔH = 782.7 - 798.1 = -15.4 kJ/mol

CCC(C)(C)c1ccc(C#N)cc1 + ClCl (chlorine) -> Cl (hydrogen chloride) + CCC(C)(C)c1ccc(C#N)cc1Cl
Broken: H-C in CCC(C)(C)c1ccc(C#N)cc1 468.5, Cl-Cl in ClCl (chlorine) 242.0
Formed: H-Cl in Cl (hydrogen chloride) 431.1, C-Cl in CCC(C)(C)c1ccc(C#N)cc1Cl 382.7
ΔH = 710.5 - 813.8 = -103.3 kJ/mol

NCN1CCC(C(N)=O)CC1 + C (methane) -> CN (methylamine) + CN1CCC(C(N)=O)CC1
Broken: N-C in NCN1CCC(C(N)=O)CC1 341.3, C-H in C (methane) 438.0
Formed: N-C in CN (methylamine) 352.4, C-H in CN1CCC(C(N)=O)CC1 392.7
ΔH = 779.3 - 745.1 = 34.2 kJ/mol

CC(=O)NCOC(=O)CCl + OO (hydrogen peroxide) -> O=C(CO)NCOC(=O)CCl + O (water)
Broken: C-H in CC(=O)NCOC(=O)CCl 411.6, O-O in OO (hydrogen peroxide) 209.5
Formed: C-O in O=C(CO)NCOC(=O)CCl 379.9, H-O in O (water) 496.4
ΔH = 621.1 - 876.3 = -255.2 kJ/mol

C#CC1CC(=O)N([N+](=O)[O-])C1 + Br (hydrogen bromide) -> C#CBr (bromoacetylene) + O=C1CCCN1[N+](=O)[O-]
Broken: C-C in C#CC1CC(=O)N([N+](=O)[O-])C1 511.3, Br-H in Br (hydrogen bromide) 364.7
Formed: C-Br in C#CBr (bromoacetylene) 398.6, C-H in O=C1CCCN1[N+](=O)[O-] 414.2
ΔH = 876.0 - 812.8 = 63.2 kJ/mol

C=CCOCC=CC + O (water) -> C=CO (vinyl alcohol) + CC=CCOC
Broken: C-C in C=CCOCC=CC 404.4, O-H in O (water) 496.4
Formed: C-O in C=CO (vinyl alcohol) 458.8, C-H in CC=CCOC 401.8
ΔH = 900.8 - 860.6 = 40.2 kJ/mol